Enthalpies of isomers (calculated, isolated molecules, 298.15 K, from a machine-learned potential, ±1.4 kJ/mol)

**C9H12O2S**

isomer: relative enthalpy (kJ/mol)
O=C(CCCO)Cc1cccs1: 0.0
OCC/C=C/[C@H](O)c1cccs1: 68.8
COCCO/C=C\c1cccs1: 129.9
COC/C=C/OCc1cccs1: 144.9
CC(=O)/C=C/C=C/C=C/[S@](C)=O: 167.7
C=C/C=C/C=C/C=C/S(C)(=O)=O: 170.9
C=CO[C@H](C#CC)/C=C/[S@@](C)=O: 356.8
C#CC[C@H](/C=C/[S@](C)=O)OC=C: 358.0

**C11H9ClN10O**

CNc1ccc(Cl)cc1/N=N/C(=N\c1cnon1)c1nn[nH]n1: 0.0
CNc1ccc(Cl)cc1/N=N/C(=N/c1cnon1)c1nn[nH]n1: 1.6

**C15H14BrNO2S**

C=Cc1cc2c(O)c(C)ccc2c(Br)c1SC/C=N/O: 0.0
C=Cc1cc2c(O)c(C)ccc2c(Br)c1SC/C=N\O: 1.7